## Proton affinities (calculated, isolated molecules, 298.15 K, machine-learned potential, ±0.02 eV)

### C=C(B(O)O)C1CC1

ion formed: atom | proton affinity (eV)
C=C(B(O)[OH2+])C1CC1: O | 8.127

### C=C(C#N)C1CC1

C=C(C#[NH+])C1CC1: N | 8.348

### C=C(C(C)=O)C1CC1

C=C(C(C)=[OH+])C1CC1: O | 8.938

### C=C(C1CC1)C1CO1

C=C(C1CC1)C1C[OH+]1: O | 8.437

### C=C(C1CC1)P(C)C

C=C(C1CC1)[PH+](C)C: P | 10.014

### C=C(CC(=O)O)C1CC1

C=C(CC(O)=[OH+])C1CC1: O | 8.693